## Electron affinities of radicals (computed, isolated molecules, 298.15 K, from a machine-learned potential, ±0.4 kcal/mol)

radical: anion | electron affinity (kcal/mol)
N#C[CH]CC(=O)F: N#C[CH-]CC(=O)F | 44.3
N#CC[CH]C(=O)F: N#CC[CH-]C(=O)F | 63.2